Proton affinities, calculated (isolated molecules, 298.15 K, ±0.4 kcal/mol)

C#CCCC=NC:

| ion formed | atom | proton affinity (kcal/mol) |
| --- | --- | --- |
| C#CCCC=[NH+]C | N | 226.0 |

COCC[SiH2]CF:

| ion formed | atom | proton affinity (kcal/mol) |
| --- | --- | --- |
| C[OH+]CC[SiH2]CF | O | 205.0 |

NCC(=O)C=CCCl:

| ion formed | atom | proton affinity (kcal/mol) |
| --- | --- | --- |
| NCC(=[OH+])C=CCCl | O | 213.8 |